Computed electron affinities of radicals (gas phase, 298.15 K, ±1.8 kJ/mol)

radical: anion; electron affinity (kJ/mol)
- CC=NCC[NH]: CC=NCC[NH-]; 89.1
- CC=NC[NH]: CC=NC[NH-]; 90.3
- [CH2]C(=O)NCN=CC: [CH2-]C(=O)NCN=CC; 163.2
- CCC=N[CH]C#N: CCC=N[CH-]C#N; 167.6
- CC=N[CH]C(C)=O: CC=N[CH-]C(C)=O; 169.5
- [CH2]C(=O)CN=CC: [CH2-]C(=O)CN=CC; 188.6
- CC=N[CH]S(C)(=O)=O: CC=N[CH-]S(C)(=O)=O; 203.9
- CC=NC[O]: CC=NC[O-]; 213.8
- [CH2]S(=O)(=O)CN=CC: [CH2-]S(=O)(=O)CN=CC; 218.4
- CC=NC[N]C(C)=O: CC=NC[N-]C(C)=O; 266.6